# Bonds broken and formed (calculated, gas phase, 298.15 K, bond dissociation enthalpies in kJ/mol, from a machine-learned potential, ±2 kJ/mol)

OCC(O)CC1CC1 + methane (C) → CC(O)CC1CC1 + methanol (CO): ΔH 28.1 kJ/mol
  broken: C-C in OCC(O)CC1CC1 355.9, C-H in methane (C) 438.0
  formed: C-C in CC(O)CC1CC1 364.2, C-H in methanol (CO) 401.6